Geometry and vibrations (computed, gas phase, Å, at the energy minimum)

**C#C/C=C(/CC=C)C1CC1, C10H12**

Harmonic vibrations (cm^-1): 52, 64, 84, 138, 144, 224, 251, 292, 318, 402, 436, 470, 551, 602, 609, 650, 725, 746, 814, 829, 845, 905, 912, 937, 941, 951, 1020, 1039, 1052, 1084, 1116, 1136, 1140, 1170, 1210, 1240, 1249, 1311, 1324, 1366, 1455, 1456, 1472, 1482, 1511, 1671, 1692, 2148, 3030, 3082, 3140, 3153, 3153, 3155, 3160, 3171, 3235, 3244, 3255, 3461
Zero-point energy: 5.051 eV
Entropy at 298.15 K (vibrations below 60 cm^-1 counted as 60): 426.2 J/(mol K)
Rotational constants (GHz): 2.258, 0.846, 0.682

22
C10H12
C 0.982 -3.123 1.801
C 0.960 -1.934 1.584
C 1.004 -0.523 1.393
C 0.224 0.213 0.578
C 0.447 1.706 0.514
C 0.956 2.134 -0.832
C 0.307 2.958 -1.654
C -0.857 -0.275 -0.309
C -1.779 -1.412 0.071
C -0.795 -1.597 -1.038
H 0.982 -4.170 1.977
H 1.751 -0.005 1.982
H 1.159 1.996 1.288
H -0.496 2.221 0.719
H 1.910 1.717 -1.134
H 0.716 3.230 -2.616
H -0.649 3.384 -1.379
H -1.326 0.520 -0.872
H -1.576 -1.915 1.003
H -2.822 -1.294 -0.180
H 0.060 -2.224 -0.841
H -1.159 -1.606 -2.054

**C=Cc1csc(C#N)n1, C6H4N2S**

Harmonic vibrations (cm^-1): 100, 122, 139, 224, 250, 419, 432, 492, 522, 553, 603, 605, 730, 743, 791, 884, 957, 965, 1010, 1057, 1142, 1184, 1322, 1357, 1424, 1490, 1528, 1684, 2285, 3163, 3179, 3255, 3262
Zero-point energy: 2.348 eV
Entropy at 298.15 K (vibrations below 60 cm^-1 counted as 60): 372.6 J/(mol K)
Rotational constants (GHz): 2.640, 1.026, 0.739

13
C6H4N2S
C -0.970 -1.194 1.941
C -0.856 0.059 1.493
C -0.189 0.410 0.243
C -0.060 1.687 -0.244
S 0.782 1.691 -1.725
C 0.913 -0.024 -1.605
C 1.585 -0.777 -2.616
N 2.140 -1.352 -3.453
N 0.374 -0.561 -0.547
H -1.473 -1.402 2.873
H -0.560 -2.021 1.381
H -1.269 0.884 2.059
H -0.417 2.601 0.199

**O=[N+]([O-])c1ccc([C@@H]2O[C@@H]2CCl)cc1, C9H8ClNO3**

Harmonic vibrations (cm^-1): 25, 33, 56, 72, 130, 167, 211, 269, 305, 328, 387, 417, 452, 491, 530, 551, 636, 667, 710, 762, 778, 800, 831, 855, 867, 880, 908, 970, 989, 1004, 1035, 1053, 1095, 1119, 1133, 1150, 1193, 1213, 1231, 1280, 1292, 1325, 1347, 1386, 1397, 1439, 1482, 1499, 1539, 1588, 1654, 1656, 3104, 3133, 3148, 3172, 3190, 3209, 3236, 3238
Zero-point energy: 4.377 eV
Entropy at 298.15 K (vibrations below 60 cm^-1 counted as 60): 467.1 J/(mol K)
Rotational constants (GHz): 1.179, 0.308, 0.280

22
C9H8ClNO3
O 1.541 -1.495 3.962
N 0.641 -1.876 3.229
O 0.033 -2.928 3.360
C 0.261 -1.005 2.110
C 0.913 0.210 1.960
C 0.544 1.030 0.906
C -0.454 0.633 0.015
C -0.823 1.537 -1.104
O -1.745 1.037 -2.074
C -0.402 1.292 -2.489
C 0.406 0.090 -2.858
Cl 2.136 0.519 -2.786
C -1.092 -0.593 0.190
C -0.737 -1.423 1.246
H 1.686 0.491 2.657
H 1.038 1.982 0.770
H -0.999 2.570 -0.822
H -0.286 2.150 -3.142
H 0.194 -0.233 -3.873
H 0.237 -0.729 -2.167
H -1.870 -0.885 -0.499
H -1.220 -2.374 1.408

**O=[N+]([O-])c1ccc([C@@H]2O[C@H]2CCl)cc1, C9H8ClNO3**

Harmonic vibrations (cm^-1): 27, 41, 55, 77, 105, 155, 207, 254, 297, 337, 389, 416, 418, 485, 525, 536, 636, 678, 703, 763, 779, 818, 837, 854, 870, 880, 907, 968, 987, 1002, 1034, 1074, 1102, 1118, 1134, 1149, 1194, 1210, 1235, 1271, 1296, 1320, 1343, 1373, 1387, 1439, 1492, 1503, 1540, 1588, 1654, 1657, 3097, 3132, 3139, 3164, 3189, 3206, 3238, 3238
Zero-point energy: 4.372 eV
Entropy at 298.15 K (vibrations below 60 cm^-1 counted as 60): 470.8 J/(mol K)
Rotational constants (GHz): 1.602, 0.233, 0.219

22
C9H8ClNO3
O -3.491 2.543 2.024
N -3.331 2.253 0.848
O -4.016 2.671 -0.073
C -2.235 1.333 0.518
C -1.452 0.829 1.545
C -0.420 -0.041 1.226
C -0.182 -0.393 -0.102
C 0.941 -1.292 -0.458
O 1.532 -2.045 0.608
C 2.309 -1.021 -0.008
C 3.480 -1.507 -0.801
Cl 3.982 -0.236 -1.947
C -0.992 0.121 -1.112
C -2.027 0.994 -0.810
H -1.661 1.115 2.563
H 0.197 -0.466 2.005
H 0.825 -1.848 -1.383
H 2.475 -0.142 0.607
H 4.332 -1.723 -0.163
H 3.215 -2.391 -1.372
H -0.813 -0.160 -2.141
H -2.668 1.405 -1.573